Relaxed molecules, calculated positions (Å). Atoms in the order of the SMILES, hydrogens last

Positions:
C1 1.94 -1.86 1.95
C2 2.21 -0.84 1.14
C3 1.16 -0.03 0.45
O4 1.73 0.58 -0.67
C5 0.81 0.84 -1.76
C6 0.23 -0.42 -2.31
C7 -1.01 -0.86 -2.05
C8 -2.02 -0.21 -1.19
C9 -3.48 -0.48 -1.46
C10 -2.82 -1.10 -0.27
S11 0.47 1.23 1.57
C12 1.89 2.14 2.10
O13 -0.35 2.11 0.79
O14 -0.09 0.55 2.70
H15 0.92 -2.15 2.17
H16 2.74 -2.41 2.44
H17 3.23 -0.55 0.92
H18 0.28 -0.64 0.21
H19 0.05 1.54 -1.42
H20 1.43 1.34 -2.50
H21 0.88 -1.03 -2.92
H22 -1.32 -1.81 -2.49
H23 -1.78 0.76 -0.80
H24 -4.17 0.33 -1.30
H25 -3.72 -1.12 -2.30
H26 -3.05 -0.71 0.71
H27 -2.62 -2.16 -0.30
H28 2.52 1.49 2.70
H29 2.41 2.50 1.22
H30 1.51 2.97 2.69

Bonds of each atom but hydrogen, with their lengths:
C1: C2 1.33, H15 1.08, H16 1.09
C2: C1 1.33, C3 1.49, H17 1.08
C3: C2 1.49, O4 1.40, S11 1.82, H18 1.10
O4: C3 1.40, C5 1.45
C5: O4 1.45, C6 1.49, H19 1.09, H20 1.09
C6: C5 1.49, C7 1.34, H21 1.08
C7: C6 1.34, C8 1.48, H22 1.09
C8: C7 1.48, C9 1.51, C10 1.51, H23 1.07
C9: C8 1.51, C10 1.50, H24 1.08, H25 1.08
C10: C8 1.51, C9 1.50, H26 1.08, H27 1.08
S11: C3 1.82, C12 1.77, O13 1.43, O14 1.43
C12: S11 1.77, H28 1.09, H29 1.08, H30 1.09
O13: S11 1.43
O14: S11 1.43

Double bonds: C1=C2, C6=C7, S11=O13, S11=O14

SMILES: C=C[C@H](OC/C=C\C1CC1)S(C)(=O)=O

Positions:
C1 0.91 -2.93 0.50
C2 1.13 -1.85 0.01
C3 1.38 -0.54 -0.57
C4 0.40 0.54 -0.08
O5 0.76 1.71 -0.77
C6 0.58 0.72 1.39
N7 0.71 0.86 2.53
C8 -1.05 0.14 -0.35
C9 -2.04 1.22 -0.04
O10 -1.74 2.36 0.21
H11 0.73 -3.88 0.94
H12 2.39 -0.20 -0.35
H13 1.28 -0.57 -1.66
H14 0.14 2.39 -0.49
H15 -1.31 -0.77 0.20
H16 -1.15 -0.11 -1.41
H17 -3.10 0.91 -0.06

Bonds of each atom but hydrogen, with their lengths:
C1: C2 1.21, H11 1.06
C2: C1 1.21, C3 1.45
C3: C2 1.45, C4 1.54, H12 1.09, H13 1.09
C4: C3 1.54, O5 1.41, C6 1.49, C8 1.53
O5: C4 1.41, H14 0.96
C6: C4 1.49, N7 1.16
N7: C6 1.16
C8: C4 1.53, C9 1.50, H15 1.09, H16 1.09
C9: C8 1.50, O10 1.21, H17 1.10
O10: C9 1.21

Double bond: C9=O10
Triple bonds: C1#C2, C6#N7

SMILES: C#CC[C@](O)(C#N)CC=O

Positions:
C1 2.15 -1.35 1.38
C2 1.56 -0.42 0.89
C3 0.82 0.69 0.27
C4 0.82 1.94 1.11
C5 1.50 2.11 2.24
O6 -0.53 0.35 0.03
C7 -0.67 -0.67 -0.95
C8 -2.13 -0.90 -1.15
C9 -2.69 -1.43 -2.22
Br10 -1.69 -2.00 -3.72
H11 2.67 -2.17 1.82
H12 1.31 0.92 -0.69
H13 0.19 2.73 0.71
H14 1.45 3.05 2.77
H15 2.11 1.32 2.65
H16 -0.19 -0.36 -1.89
H17 -0.18 -1.58 -0.61
H18 -2.77 -0.62 -0.32
H19 -3.75 -1.60 -2.33

Bonds of each atom but hydrogen, with their lengths:
C1: C2 1.21, H11 1.07
C2: C1 1.21, C3 1.47
C3: C2 1.47, C4 1.51, O6 1.41, H12 1.10
C4: C3 1.51, C5 1.33, H13 1.09
C5: C4 1.33, H14 1.08, H15 1.08
O6: C3 1.41, C7 1.42
C7: O6 1.42, C8 1.49, H16 1.10, H17 1.09
C8: C7 1.49, C9 1.32, H18 1.08
C9: C8 1.32, Br10 1.89, H19 1.08
Br10: C9 1.89

Double bonds: C4=C5, C8=C9
Triple bond: C1#C2

SMILES: C#C[C@H](C=C)OC/C=C\Br

Positions:
C1 -3.51 -0.43 -0.77
O2 -2.22 -1.05 -0.85
C3 -1.20 -0.25 -0.52
O4 -1.33 0.89 -0.17
C5 0.12 -0.96 -0.73
N6 1.16 -0.43 0.13
C7 1.57 0.72 -0.14
O8 2.53 1.37 0.60
C9 3.04 0.76 1.71
F10 2.11 0.51 2.62
F11 3.91 1.61 2.23
F12 3.67 -0.36 1.42
H13 -3.55 0.44 -1.41
H14 -4.22 -1.19 -1.09
H15 -3.72 -0.13 0.26
H16 -0.01 -2.02 -0.53
H17 0.37 -0.85 -1.79
H18 1.28 1.36 -0.96

Bonds of each atom but hydrogen, with their lengths:
C1: O2 1.43, H13 1.08, H14 1.09, H15 1.09
O2: C1 1.43, C3 1.34
C3: O2 1.34, O4 1.20, C5 1.51
O4: C3 1.20
C5: C3 1.51, N6 1.45, H16 1.09, H17 1.09
N6: C5 1.45, C7 1.25
C7: N6 1.25, O8 1.38, H18 1.08
O8: C7 1.38, C9 1.37
C9: O8 1.37, F10 1.32, F11 1.32, F12 1.32
F10: C9 1.32
F11: C9 1.32
F12: C9 1.32

Double bonds: C3=O4, N6=C7

SMILES: COC(=O)C/N=C/OC(F)(F)F

Positions:
C1 2.91 -0.91 0.80
S2 1.44 -1.06 1.75
O3 1.44 -0.04 2.75
O4 1.29 -2.44 2.12
C5 0.17 -0.69 0.58
C6 -0.53 0.43 0.70
C7 -1.62 0.83 -0.25
C8 -2.37 -0.38 -0.75
O9 -2.48 -0.67 -1.92
C10 -1.09 1.67 -1.41
O11 -0.17 0.96 -2.21
H12 2.87 -1.60 -0.04
H13 3.01 0.12 0.46
H14 3.73 -1.17 1.47
H15 0.02 -1.44 -0.18
H16 -0.28 1.11 1.51
H17 -2.35 1.43 0.31
H18 -2.82 -1.02 0.02
H19 -0.56 2.54 -1.02
H20 -1.93 2.03 -2.00
H21 -0.68 0.30 -2.68

Bonds of each atom but hydrogen, with their lengths:
C1: S2 1.76, H12 1.09, H13 1.09, H14 1.09
S2: C1 1.76, O3 1.43, O4 1.44, C5 1.77
O3: S2 1.43
O4: S2 1.44
C5: S2 1.77, C6 1.33, H15 1.08
C6: C5 1.33, C7 1.50, H16 1.09
C7: C6 1.50, C8 1.51, C10 1.53, H17 1.10
C8: C7 1.51, O9 1.21, H18 1.10
O9: C8 1.21
C10: C7 1.53, O11 1.41, H19 1.09, H20 1.09
O11: C10 1.41, H21 0.96

Double bonds: S2=O3, S2=O4, C5=C6, C8=O9

SMILES: CS(=O)(=O)/C=C/[C@H](C=O)CO

Positions:
O1 0.66 -0.47 -2.35
C2 0.71 -0.41 -0.93
C3 0.80 1.05 -0.53
C4 -0.35 1.89 -1.09
C5 -1.69 1.45 -0.56
C6 -2.50 0.59 -1.31
C7 -3.72 0.15 -0.80
C8 -4.14 0.56 0.46
C9 -3.34 1.41 1.21
C10 -2.12 1.85 0.70
C11 1.89 -1.24 -0.43
O12 1.83 -2.53 -1.06
C13 1.93 -1.35 1.06
C14 3.18 -1.88 1.70
C15 2.83 -0.42 1.84
H16 0.87 -1.38 -2.58
H17 -0.21 -0.85 -0.52
H18 1.75 1.44 -0.90
H19 0.81 1.11 0.56
H20 -0.33 1.83 -2.17
H21 -0.18 2.93 -0.81
H22 -2.16 0.26 -2.28
H23 -4.33 -0.51 -1.39
H24 -5.09 0.22 0.85
H25 -3.66 1.74 2.18
H26 -1.50 2.52 1.28
H27 2.81 -0.80 -0.80
H28 1.27 -3.10 -0.51
H29 0.99 -1.60 1.53
H30 3.08 -2.51 2.57
H31 3.99 -2.15 1.04
H32 2.49 -0.07 2.79
H33 3.42 0.29 1.27

Bonds of each atom but hydrogen, with their lengths:
O1: C2 1.42, H16 0.96
C2: O1 1.42, C3 1.52, C11 1.53, H17 1.10
C3: C2 1.52, C4 1.53, H18 1.09, H19 1.09
C4: C3 1.53, C5 1.51, H20 1.08, H21 1.09
C5: C4 1.51, C6 1.40, C10 1.39
C6: C5 1.40, C7 1.39, H22 1.08
C7: C6 1.39, C8 1.39, H23 1.08
C8: C7 1.39, C9 1.39, H24 1.08
C9: C8 1.39, C10 1.39, H25 1.07
C10: C5 1.39, C9 1.39, H26 1.08
C11: C2 1.53, O12 1.44, C13 1.49, H27 1.08
O12: C11 1.44, H28 0.97
C13: C11 1.49, C14 1.50, C15 1.51, H29 1.08
C14: C13 1.50, C15 1.51, H30 1.08, H31 1.08
C15: C13 1.51, C14 1.51, H32 1.07, H33 1.08

Aromatic bonds: C5:C6, C5:C10, C6:C7, C7:C8, C8:C9, C9:C10

SMILES: O[C@H](CCc1ccccc1)[C@H](O)C1CC1